Cube of single atoms of C, Cl and Mg, C7Cl6Mg6, calculated

Start (Å):
C 0.01 -0.02 0.15
Cl 2.11 0.09 -0.09
Mg 4.01 0.06 0.00
C 4.31 1.86 0.09
Cl 4.33 3.83 -0.07
Mg 2.82 4.28 -0.01
C 0.74 4.20 0.06
Cl -0.03 2.91 -0.04
Mg 0.03 -0.05 3.21
C 2.96 0.02 4.23
Cl 4.33 0.69 4.36
Mg 4.29 2.62 4.33
C 3.95 4.29 4.27
Cl 1.73 4.31 4.26
Mg 0.11 4.04 4.31
C -0.06 2.01 4.18
Cl 4.34 0.00 2.12
Mg 4.26 4.30 2.10
C 0.04 4.33 2.07

Relaxed: C7Cl6Mg6
Energy released: 1080 kcal/mol, ±2%

Relaxed positions (Å):
C 1.73 1.00 2.01
Cl 2.82 -0.54 -1.42
Mg 3.00 0.96 0.21
C 2.95 3.13 0.22
Cl 4.33 4.20 -0.61
Mg 1.12 3.72 -0.41
C -0.98 4.46 0.74
Cl -2.38 4.96 0.03
Mg 1.11 0.27 5.09
C 3.10 0.15 5.53
Cl 4.08 -0.40 6.81
Mg 3.63 1.25 3.78
C 3.90 3.36 3.40
Cl 2.88 4.67 4.10
Mg 1.91 3.29 2.26
C 1.23 1.10 3.15
Cl 5.12 0.85 1.75
Mg 4.73 3.23 1.51
C -0.00 4.09 1.41

* * *

Table of single atoms of F and Li, Li10F12

Start (Å):
Li -4.19 -2.87 -0.04
Li -2.17 -2.80 0.00
Li -0.22 -2.86 -0.01
Li 1.74 -2.78 0.18
F 3.82 -2.82 0.06
F 4.21 -1.26 -0.00
F 4.26 0.81 -0.11
F 4.15 2.83 -0.04
F 2.34 2.90 -0.10
Li 0.30 2.82 0.04
F -1.72 2.74 -0.04
F -3.91 2.79 -0.01
F -4.18 1.20 0.02
Li -4.22 -0.70 0.02
Li -4.17 -2.84 -2.09
F -4.23 -2.82 -4.24
Li -4.20 2.68 -2.14
F -4.15 2.79 -4.26
Li 4.22 -2.74 -2.09
Li 4.24 -2.85 -4.23
F 4.16 2.73 -2.13
F 4.20 2.79 -4.18

Relaxed: Li9F8, 2 F2 and Li
Energy released: 3792 kJ/mol, ±2%

Relaxed positions (Å):
Li (-6.60, -3.42, 0.11); Li (-2.47, -0.22, -0.85); Li (0.94, -0.96, -1.42); Li (3.08, 0.27, -1.02); F (2.54, -1.37, -1.95); F (4.67, 0.23, -1.76); F (4.32, 2.02, -0.01); F (3.75, 2.90, 0.94); F (1.41, 0.61, -0.50); Li (-0.32, 0.84, -0.38); F (-0.82, -0.71, -1.25); F (-1.99, 1.35, -0.00); F (-4.91, 1.26, 0.79); Li (-5.36, -0.27, 0.19); Li (-4.35, -2.66, -1.33); F (-5.37, -3.93, -0.91); Li (-3.40, 1.98, 0.76); F (-4.04, -1.01, -0.88); Li (4.15, -1.15, -2.60); Li (4.80, -1.58, -5.98); F (5.05, 2.21, -3.24); F (5.20, 3.33, -4.10)

Heated to 2200 K, 1.5 ps at each temperature: Li10F10 and F2 (fluorine)